Proton affinities (calculated, gas phase, 298.15 K, machine-learned potential, ±0.02 eV):

CSCOC(=O)OCBr

ion formed         atom  proton affinity (eV)
CSCOC(=[OH+])OCBr  O     8.519
C[SH+]COC(=O)OCBr  S     8.436
CSCOC(=O)[OH+]CBr  O     7.505

O=C(OCBr)C(O)C(F)(F)F

ion formed                 atom  proton affinity (eV)
OC(C(=[OH+])OCBr)C(F)(F)F  O     8.059
O=C([OH+]CBr)C(O)C(F)(F)F  O     7.212

COc1ccc(C(=O)C(=O)S)cc1

ion formed                    atom  proton affinity (eV)
COc1ccc(C(=[OH+])C(=O)S)cc1   O     8.892
COc1ccc(C(=O)C(=[OH+])S)cc1   O     8.605
COc1ccc(C(=O)C(=O)[SH2+])cc1  S     8.139
C[OH+]c1ccc(C(=O)C(=O)S)cc1   O     7.814

CC(=O)OCN(C)C

ion formed         atom  proton affinity (eV)
CC(=O)OC[NH+](C)C  N     9.786